**Geometry and vibrations, calculated (isolated molecules, Å, at the energy minimum)**

CS[C@H]1CCC[C@H](SCCOc2ccccc2)C1, C15H22OS2:

Harmonic vibrations (cm^-1): 4, 18, 30, 43, 53, 77, 110, 124, 131, 142, 169, 188, 221, 240, 253, 271, 304, 331, 372, 401, 420, 441, 479, 483, 515, 585, 591, 622, 694, 702, 746, 764, 772, 782, 815, 835, 846, 860, 869, 895, 900, 908, 935, 974, 978, 982, 996, 1008, 1014, 1030, 1044, 1057, 1069, 1080, 1098, 1106, 1115, 1121, 1157, 1170, 1188, 1195, 1218, 1231, 1252, 1266, 1282, 1297, 1304, 1314, 1329, 1332, 1338, 1356, 1360, 1375, 1380, 1387, 1395, 1421, 1473, 1482, 1488, 1492, 1492, 1493, 1497, 1504, 1525, 1538, 1637, 1653, 3014, 3014, 3019, 3025, 3040, 3041, 3042, 3046, 3059, 3062, 3080, 3083, 3091, 3094, 3120, 3129, 3145, 3184, 3190, 3204, 3211, 3220
Zero-point energy: 9.333 eV
Entropy at 298.15 K (vibrations below 60 cm^-1 counted as 60): 595.4 J/(mol K)
Rotational constants (GHz): 1.155, 0.093, 0.092

40
CS[C@H]1CCC[C@H](SCCOc2ccccc2)C1 C15H22OS2
C -3.5824 -2.7665 4.5806
S -2.1824 -2.1356 3.6414
C -2.5677 -2.8499 2.0113
C -3.7898 -2.2146 1.3496
C -3.5317 -0.7694 0.9420
C -2.3090 -0.6719 0.0335
C -1.0774 -1.2635 0.7112
S 0.3841 -1.2491 -0.3645
C 0.7992 0.5085 -0.2935
C 1.9100 0.7826 -1.2817
O 2.2326 2.1569 -1.1546
C 3.2100 2.6459 -1.9676
C 3.4955 4.0041 -1.8168
C 4.4708 4.5962 -2.6007
C 5.1738 3.8460 -3.5429
C 4.8860 2.4977 -3.6851
C 3.9063 1.8857 -2.9023
C -1.3349 -2.7130 1.1159
H -3.4135 -2.4953 5.6197
H -3.6356 -3.8510 4.5026
H -4.5200 -2.3246 4.2519
H -2.7534 -3.9120 2.1856
H -4.0282 -2.8040 0.4579
H -4.6561 -2.2795 2.0088
H -4.4068 -0.3662 0.4310
H -3.3719 -0.1647 1.8370
H -2.1278 0.3667 -0.2456
H -2.4877 -1.2266 -0.8921
H -0.8258 -0.6804 1.6012
H 1.1271 0.7695 0.7120
H -0.0697 1.1116 -0.5512
H 1.5778 0.5618 -2.2995
H 2.7855 0.1658 -1.0592
H 2.9409 4.5704 -1.0827
H 4.6827 5.6491 -2.4787
H 5.9329 4.3102 -4.1549
H 5.4228 1.9030 -4.4109
H 3.7012 0.8345 -3.0325
H -0.4586 -3.1272 1.6142
H -1.5085 -3.3012 0.2091

C=C(C)[C@H]1C(=O)NC(=O)[C@H]1c1ccc(F)cc1, C13H12FNO2:

Harmonic vibrations (cm^-1): 26, 31, 56, 90, 133, 142, 152, 175, 195, 234, 266, 335, 350, 404, 421, 425, 439, 473, 511, 537, 573, 618, 644, 650, 659, 692, 722, 736, 771, 792, 828, 834, 848, 891, 916, 924, 958, 964, 980, 983, 1034, 1036, 1072, 1077, 1119, 1183, 1192, 1216, 1219, 1259, 1269, 1303, 1313, 1322, 1329, 1344, 1366, 1380, 1419, 1447, 1455, 1494, 1499, 1556, 1643, 1661, 1706, 1799, 1840, 3026, 3031, 3094, 3099, 3133, 3146, 3173, 3208, 3217, 3221, 3236, 3621
Zero-point energy: 6.146 eV
Entropy at 298.15 K (vibrations below 60 cm^-1 counted as 60): 509.6 J/(mol K)
Rotational constants (GHz): 0.898, 0.319, 0.271

29
C=C(C)[C@H]1C(=O)NC(=O)[C@H]1c1ccc(F)cc1 C13H12FNO2
C -0.5926 0.2023 -2.6349
C -0.4421 -0.6310 -1.6054
C 0.7465 -1.5347 -1.4677
C -1.4995 -0.7026 -0.5303
C -1.9129 -2.1551 -0.3136
O -2.5152 -2.8676 -1.0729
N -1.4248 -2.5434 0.9217
C -0.8189 -1.5359 1.6518
O -0.2812 -1.6933 2.7181
C -1.0385 -0.2400 0.8831
C 0.0732 0.7768 0.9299
C 1.3447 0.5014 1.4274
C 2.3403 1.4741 1.4139
C 2.0445 2.7214 0.9013
F 3.0013 3.6634 0.8863
C 0.7911 3.0357 0.4075
C -0.1887 2.0534 0.4286
H 0.1561 0.2698 -3.4117
H -1.4663 0.8328 -2.7268
H 1.4597 -1.3522 -2.2677
H 1.2579 -1.3788 -0.5164
H 0.4435 -2.5828 -1.5124
H -2.3736 -0.1460 -0.8632
H -1.5061 -3.4861 1.2678
H -1.9127 0.2037 1.3705
H 1.5627 -0.4671 1.8515
H 3.3282 1.2731 1.8007
H 0.5970 4.0246 0.0206
H -1.1735 2.2841 0.0423

CC(=O)NCCc1cccc(CO)c1, C11H15NO2:

Harmonic vibrations (cm^-1): 26, 39, 52, 69, 106, 109, 122, 151, 248, 259, 286, 304, 349, 394, 409, 451, 462, 477, 512, 579, 607, 647, 678, 720, 740, 800, 843, 897, 919, 928, 939, 964, 994, 996, 1010, 1018, 1042, 1064, 1066, 1116, 1139, 1181, 1186, 1197, 1219, 1271, 1279, 1308, 1332, 1344, 1364, 1372, 1399, 1409, 1420, 1476, 1481, 1485, 1495, 1498, 1516, 1526, 1552, 1638, 1658, 1749, 3033, 3042, 3054, 3066, 3111, 3112, 3116, 3125, 3162, 3168, 3168, 3173, 3198, 3645, 3830
Zero-point energy: 6.688 eV
Entropy at 298.15 K (vibrations below 60 cm^-1 counted as 60): 502.6 J/(mol K)
Rotational constants (GHz): 0.886, 0.553, 0.380

29
CC(=O)NCCc1cccc(CO)c1 C11H15NO2
C 1.2165 -1.8981 -2.2191
C 0.4883 -0.6151 -2.5311
O -0.4833 -0.5626 -3.2665
N 0.9850 0.4951 -1.9167
C 0.2510 1.7445 -1.9319
C -1.0497 1.6996 -1.1166
C -0.8085 1.2284 0.2877
C -0.4506 2.1181 1.3037
C -0.1531 1.6551 2.5791
C -0.1964 0.2906 2.8537
C -0.5501 -0.6122 1.8550
C -0.5287 -2.0935 2.1020
O 0.5942 -2.7168 1.4791
C -0.8619 -0.1306 0.5840
H 2.2954 -1.7513 -2.2034
H 0.9573 -2.6391 -2.9676
H 0.9075 -2.2603 -1.2367
H 1.6509 0.3511 -1.1790
H 0.0152 1.9872 -2.9662
H 0.9129 2.5158 -1.5399
H -1.7436 1.0297 -1.6219
H -1.4873 2.6991 -1.1154
H -0.4126 3.1797 1.0936
H 0.1135 2.3548 3.3589
H 0.0385 -0.0715 3.8467
H -0.5354 -2.2986 3.1754
H -1.4002 -2.5707 1.6588
H 1.3844 -2.2971 1.8261
H -1.1490 -0.8314 -0.1918

N=C(CC1CCC1)[C@H]1CO1, C8H13NO:

Harmonic vibrations (cm^-1): 30, 72, 78, 133, 174, 228, 266, 329, 373, 422, 562, 624, 695, 765, 782, 798, 879, 894, 914, 923, 940, 959, 967, 989, 1025, 1056, 1102, 1105, 1128, 1154, 1169, 1177, 1201, 1223, 1258, 1264, 1268, 1276, 1277, 1297, 1326, 1359, 1388, 1455, 1479, 1483, 1491, 1517, 1525, 1699, 3021, 3045, 3050, 3058, 3069, 3102, 3110, 3111, 3118, 3133, 3140, 3211, 3416
Zero-point energy: 5.461 eV
Entropy at 298.15 K (vibrations below 60 cm^-1 counted as 60): 413.6 J/(mol K)
Rotational constants (GHz): 2.607, 0.803, 0.663

23
N=C(CC1CCC1)[C@H]1CO1 C8H13NO
N -1.2443 -1.7162 2.0053
C -0.9782 -0.6207 1.4150
C 0.4281 -0.0990 1.3633
C 1.0616 -0.2605 -0.0089
C 2.4845 0.3016 -0.2197
C 2.0706 0.6879 -1.6557
C 0.5988 0.6228 -1.1935
C -2.0185 0.1927 0.7096
C -2.6834 -0.3394 -0.4844
O -3.3491 -0.3065 0.7781
H -2.2468 -1.9012 1.9261
H 0.4373 0.9622 1.6318
H 1.0101 -0.6439 2.1058
H 1.0340 -1.3122 -0.3018
H 2.6367 1.1900 0.3950
H 3.3256 -0.3742 -0.0843
H 2.2982 -0.1102 -2.3603
H 2.4362 1.6304 -2.0555
H 0.2586 1.5971 -0.8379
H -0.1401 0.2179 -1.8821
H -1.9363 1.2698 0.8074
H -3.0754 0.3416 -1.2284
H -2.4083 -1.3302 -0.8247

CC/C=C/C=N/C(N)=O, C6H10N2O:

Harmonic vibrations (cm^-1): 37, 75, 92, 128, 195, 198, 243, 259, 334, 340, 398, 526, 579, 622, 688, 730, 786, 865, 890, 942, 1003, 1032, 1051, 1105, 1108, 1115, 1200, 1278, 1296, 1331, 1350, 1386, 1393, 1425, 1477, 1509, 1516, 1608, 1659, 1699, 1779, 3024, 3045, 3052, 3077, 3119, 3127, 3140, 3196, 3627, 3773
Zero-point energy: 4.304 eV
Entropy at 298.15 K (vibrations below 60 cm^-1 counted as 60): 417.4 J/(mol K)
Rotational constants (GHz): 5.935, 0.550, 0.507

19
CC/C=C/C=N/C(N)=O C6H10N2O
C -1.5342 2.2257 -1.7594
C -0.0174 2.2645 -1.6793
C 0.6020 1.1950 -0.8389
C -0.0559 0.2348 -0.1742
C 0.6596 -0.7498 0.6103
N 0.0402 -1.6749 1.2437
C 0.9093 -2.5593 1.9664
N 0.1828 -3.5127 2.5883
O 2.1190 -2.4817 2.0226
H -1.9834 2.3296 -0.7725
H -1.8825 1.2879 -2.1906
H -1.9023 3.0383 -2.3824
H 0.3115 3.2326 -1.2915
H 0.4120 2.1985 -2.6828
H 1.6857 1.2086 -0.7682
H -1.1342 0.1550 -0.1963
H 1.7492 -0.6884 0.6529
H -0.8145 -3.5036 2.5076
H 0.6530 -4.2001 3.1443

CC/C=C/C=N\C(N)=O, C6H10N2O:

Harmonic vibrations (cm^-1): 35, 62, 93, 140, 203, 215, 276, 320, 360, 390, 473, 525, 559, 585, 681, 748, 826, 862, 870, 915, 979, 1016, 1032, 1108, 1109, 1117, 1181, 1290, 1296, 1335, 1347, 1388, 1420, 1432, 1477, 1509, 1516, 1618, 1668, 1701, 1767, 3024, 3046, 3051, 3105, 3121, 3127, 3131, 3214, 3606, 3742
Zero-point energy: 4.315 eV
Entropy at 298.15 K (vibrations below 60 cm^-1 counted as 60): 412.8 J/(mol K)
Rotational constants (GHz): 3.286, 0.770, 0.677

19
CC/C=C/C=N\C(N)=O C6H10N2O
C -0.6378 1.0717 2.3919
C -1.6116 1.5144 1.3127
C -1.3798 0.9114 -0.0352
C -0.4118 0.0403 -0.3507
C -0.3088 -0.4669 -1.7117
N 0.5616 -1.2729 -2.1906
C 1.5229 -1.8299 -1.3131
N 2.7913 -1.6113 -1.7577
O 1.2587 -2.4536 -0.3067
H -0.6746 -0.0071 2.5365
H -0.8804 1.5474 3.3400
H 0.3858 1.3403 2.1334
H -1.5862 2.6026 1.2065
H -2.6362 1.2807 1.6150
H -2.0713 1.2115 -0.8180
H 0.2968 -0.3143 0.3831
H -1.0574 -0.0989 -2.4116
H 2.9178 -1.3282 -2.7109
H 3.5209 -2.1371 -1.3128